Deprotonation enthalpies (calculated, isolated molecules, 298.15 K, from a machine-learned potential, ±0.5 kcal/mol)

O=CNNc1nnon1:

| ion formed | atom | deprotonation enthalpy (kcal/mol) |
| --- | --- | --- |
| O=CN[N-]c1nnon1 | N | 328.7 |
| O=C[N-]Nc1nnon1 | N | 330.2 |

O=CNc1nnno1:

| ion formed | atom | deprotonation enthalpy (kcal/mol) |
| --- | --- | --- |
| O=C[N-]c1nnno1 | N | 323.6 |

O=CONC1CCSC1:

| ion formed | atom | deprotonation enthalpy (kcal/mol) |
| --- | --- | --- |
| O=CO[N-]C1CCSC1 | N | 360.5 |